Enthalpies of homolysis, computed (gas phase, 298.15 K, some bonds left out, ±0.02 eV):

**CS(=O)C(CN)Cc1ccncc1**

bond: radicals formed | enthalpy of homolysis (eV)
C-H: CS(=O)C(CN)Cc1[c]cncc1 + hydrogen atom ([H]) | 4.900
C-H: CS(=O)C(CN)Cc1c[c]ncc1 + hydrogen atom ([H]) | 4.654
C-C: [CH2]C(CN)S(C)=O + [c]1ccncc1 | 4.381
N-H: CS(=O)C(C[NH])Cc1ccncc1 + hydrogen atom ([H]) | 4.356
C-H: [CH2]S(=O)C(CN)Cc1ccncc1 + hydrogen atom ([H]) | 4.339
C-H: CS(=O)[C](CN)Cc1ccncc1 + hydrogen atom ([H]) | 4.208
C-H: CS(=O)C([CH]N)Cc1ccncc1 + hydrogen atom ([H]) | 3.889
C-H: CS(=O)C([CH]c1ccncc1)CN + hydrogen atom ([H]) | 3.803
C-N: [CH2]C(Cc1ccncc1)S(C)=O + amino radical ([NH2]) | 3.670
C-C: CS(=O)[CH]Cc1ccncc1 + [CH2]N | 3.497
C-C: CS(=O)[CH]CN + [CH2]c1ccncc1 | 3.326
C-S: methyl radical ([CH3]) + NCC(Cc1ccncc1)[S]=O | 2.346
C-S: C[S]=O + NC[CH]Cc1ccncc1 | 2.331

**CS(=O)CC(CN)C1CCC1**

C-H: [CH2]S(=O)CC(CN)C1CCC1 + hydrogen atom ([H]) | 4.392
N-H: CS(=O)CC(C[NH])C1CCC1 + hydrogen atom ([H]) | 4.369
C-H: CS(=O)CC(CN)C1[CH]CC1 + hydrogen atom ([H]) | 4.365
C-H: CS(=O)CC(CN)C1C[CH]C1 + hydrogen atom ([H]) | 4.347
C-H: CS(=O)[CH]C(CN)C1CCC1 + hydrogen atom ([H]) | 4.343
C-H: CS(=O)CC(CN)[C]1CCC1 + hydrogen atom ([H]) | 4.268
C-H: CS(=O)C[C](CN)C1CCC1 + hydrogen atom ([H]) | 4.105
C-H: CS(=O)CC([CH]N)C1CCC1 + hydrogen atom ([H]) | 3.999
C-C: [CH2]S(C)=O + NC[CH]C1CCC1 | 3.925
C-N: [CH2]C(CS(C)=O)C1CCC1 + amino radical ([NH2]) | 3.832
C-C: CS(=O)C[CH]CN + [CH]1CCC1 | 3.794
C-C: CS(=O)C[CH]C1CCC1 + [CH2]N | 3.512
C-S: C[S]=O + [CH2]C(CN)C1CCC1 | 2.447
C-S: methyl radical ([CH3]) + NCC(C[S]=O)C1CCC1 | 2.380

**CSC(CN)CS(C)(=O)=O**

N-H: CSC(C[NH])CS(C)(=O)=O + hydrogen atom ([H]) | 4.344
C-H: CSC([CH]S(C)(=O)=O)CN + hydrogen atom ([H]) | 4.257
C-H: [CH2]SC(CN)CS(C)(=O)=O + hydrogen atom ([H]) | 4.048
C-H: CSC([CH]N)CS(C)(=O)=O + hydrogen atom ([H]) | 3.959
C-H: CS[C](CN)CS(C)(=O)=O + hydrogen atom ([H]) | 3.942
C-N: [CH2]C(CS(C)(=O)=O)SC + amino radical ([NH2]) | 3.751
C-C: CS[CH]CN + [CH2]S(C)(=O)=O | 3.719
C-S: methyl radical ([CH3]) + CS(=O)(=O)CC([S])CN | 3.193
C-C: CS[CH]CS(C)(=O)=O + [CH2]N | 3.189
C-S: [CH2]C(CN)SC + C[S](=O)=O | 3.090
C-S: CSC(CN)C[S](=O)=O + methyl radical ([CH3]) | 3.076
C-S: C[S] + CS(=O)(=O)C[CH]CN | 3.024